**Reaction energies (calculated, gas phase, 298.15 K, ±0.8 kcal/mol)**

reaction                                                            type                                                                  ΔH (kcal/mol)
CC + CC(C)C1CCCC(NC=O)C1 -> CC(=O)NC1CCCC(C(C)C)C1 + C              reverse of the exchange of groups with methane                        -8.7
CC(C)C1CCCC(NC(=O)CCl)C1 + Cl -> CC(=O)NC1CCCC(C(C)C)C1 + ClCl      reverse of the chlorination of a saturated carbon                     27.4
CC + CCC1CCCC(NC(C)=O)C1 -> CC(=O)NC1CCCC(C(C)C)C1 + C              reverse of the exchange of groups with methane                        -3.0
CC(=O)O + CC(C)C1CCCC(N)C1 -> CC(=O)NC1CCCC(C(C)C)C1 + O            reverse of the hydrolysis of the C(=O)-N bond                         -5.8
CC(=O)NC1CCCC(C(C)(C)Cl)C1 + Cl -> CC(=O)NC1CCCC(C(C)C)C1 + ClCl    reverse of the chlorination of a saturated carbon                     33.8
CC(=O)NC1CCCC(C(=O)O)C1 + N -> CC(=O)NC1CCCC(C(N)=O)C1 + O          reverse of the hydrolysis of the C(=O)-N bond                         -3.2
CC(=O)O + NC(=O)C1CCCC(N)C1 -> CC(=O)NC1CCCC(C(N)=O)C1 + O          reverse of the hydrolysis of the C(=O)-N bond                         -8.2
CC(=O)NC1CCC(Cl)C(C(N)=O)C1 + Cl -> CC(=O)NC1CCCC(C(N)=O)C1 + ClCl  reverse of the chlorination of a saturated carbon                     29.8
CC(=O)NC1CCCC(Cl)(C(N)=O)C1 + Cl -> CC(=O)NC1CCCC(C(N)=O)C1 + ClCl  reverse of the chlorination of a saturated carbon                     29.4
CC + NC(=O)C1CCCC(NC=O)C1 -> CC(=O)NC1CCCC(C(N)=O)C1 + C            reverse of the exchange of groups with methane                        -9.2
CC(=O)NC1CCC(Cl)C(C)C1 + Cl -> CC(=O)NC1CCCC(C)C1 + ClCl            reverse of the chlorination of a saturated carbon                     31.9
CC(=O)O + CC1CCCC(N)C1 -> CC(=O)NC1CCCC(C)C1 + O                    reverse of the hydrolysis of the C(=O)-N bond                         -5.8
CC + CC1CCCC(NC=O)C1 -> CC(=O)NC1CCCC(C)C1 + C                      reverse of the exchange of groups with methane                        -8.7
CC(=O)NC1CC(C)CCC1Cl + Cl -> CC(=O)NC1CCCC(C)C1 + ClCl              reverse of the chlorination of a saturated carbon                     31.6
CN=CC1CCCC(NC(C)=O)C1 + O -> CC(=O)NC1CCCC(C=O)C1 + CN              reverse of the imine formation with methylamine                       3.8
CC(=O)NC1CC(Cl)CC(C=O)C1 + Cl -> CC(=O)NC1CCCC(C=O)C1 + ClCl        reverse of the chlorination of a saturated carbon                     30.4
CC(=O)NC1CCCC(C(=O)O)C1 + O -> CC(=O)NC1CCCC(C=O)C1 + OO            reverse of the oxidation of the C(=O)-H group with hydrogen peroxide  87.5
COC(O)C1CCCC(NC(C)=O)C1 -> CC(=O)NC1CCCC(C=O)C1 + CO                reverse of the addition of methanol to the carbonyl group             11.3
CC(=O)NC1CCCC(C(O)C#N)C1 -> CC(=O)NC1CCCC(C=O)C1 + C#N              reverse of the addition of hydrogen cyanide to the carbonyl group     13.0
CC + O=CNC1CCCC(C=O)C1 -> CC(=O)NC1CCCC(C=O)C1 + C                  reverse of the exchange of groups with methane                        -9.9
CC(=O)O + NC1CCCC(C=O)C1 -> CC(=O)NC1CCCC(C=O)C1 + O                reverse of the hydrolysis of the C(=O)-N bond                         -6.5
CC(=O)NC1CC(C=O)CCC1Cl + Cl -> CC(=O)NC1CCCC(C=O)C1 + ClCl          reverse of the chlorination of a saturated carbon                     30.6